A relaxed molecule: calculated positions (Å); atoms in the order of the SMILES, hydrogens last

Positions:
C1 -2.953 2.900 -0.611
O2 -2.521 1.629 -1.071
O3 -1.097 1.580 -0.871
C4 -0.792 1.068 0.367
O5 -1.607 0.833 1.213
C6 0.674 0.825 0.435
Si7 1.050 -1.018 0.164
C8 0.384 -1.975 1.615
C9 2.903 -1.190 0.044
C10 0.228 -1.556 -1.418
H11 -2.812 2.990 0.464
H12 -4.013 2.923 -0.850
H13 -2.433 3.695 -1.143
H14 1.196 1.412 -0.320
H15 1.025 1.110 1.426
H16 -0.687 -1.799 1.730
H17 0.544 -3.045 1.482
H18 0.872 -1.674 2.543
H19 3.183 -2.235 -0.103
H20 3.301 -0.619 -0.797
H21 3.395 -0.840 0.951
H22 0.578 -0.969 -2.268
H23 0.439 -2.606 -1.624
H24 -0.855 -1.438 -1.359

SMILES: COOC(=O)C[Si](C)(C)C